Calculated isomers (gas phase, 298.15 K, machine-learned potential, ±0.2 kcal/mol):

**C10H16O2**

isomer,relative enthalpy (kcal/mol)
C=C[C@@H](OC/C=C/CC)[C@H]1CO1,0.0
C=C[C@@H](OC/C=C/CC)[C@@H]1CO1,0.7
C=C[C@@H](OC/C=C\CC)[C@H]1CO1,2.1
C=C[C@@H](OC/C=C\CC)[C@@H]1CO1,2.1

**C8H13NO2**

isomer,relative enthalpy (kcal/mol)
O=C(O)[C@@H]1C[C@@H]2CCCN[C@@H]21,0.0
O=C(O)[C@@H]1C[C@H]2CCCN[C@H]21,0.5
O=C(O)[C@@H]1C[C@@H]2CCCN[C@H]21,7.0
O=C(O)[C@@H]1C[C@H]2CCCN[C@@H]21,7.2